Reaction thermochemistry, calculated (isolated molecules, 298.15 K, machine-learned potential, ±0.6 kcal/mol)

reaction: ΔH (kcal/mol) | Gibbs energy of reaction (kcal/mol) | log10 K
- O=CCC([SiH3])Cc1ccncc1 + O → OC(O)CC([SiH3])Cc1ccncc1: -6.5 | 4.5 | -3.3
- O=CCC([SiH3])Cc1ccncc1 + ClCl → O=CCC([SiH3])Cc1ccnc(Cl)c1 + Cl: -31.0 | -30.2 | 22.1
- O=CCC([SiH3])Cc1ccncc1 + CO → COC(O)CC([SiH3])Cc1ccncc1: -11.4 | 1.3 | -1.0
- O=CCC([SiH3])Cc1ccncc1 + [H][H] → OCCC([SiH3])Cc1ccncc1: -15.8 | -7.7 | 5.7
- O=CCCCC1CCC1 + CO → COC(O)CCCC1CCC1: -10.5 | 2.5 | -1.8
- O=CCCCC1CCC1 + NO → ON=CCCCC1CCC1 + O: -12.5 | -11.2 | 8.2
- O=CCCCC1CCC1 + ClCl → O=CCCCC1CC(Cl)C1 + Cl: -32.3 | -31.9 | 23.4
- O=CCCCC1CCC1 + C#N → N#CC(O)CCCC1CCC1: -12.7 | -1.8 | 1.3
- O=CCCCCC(=O)O + CN → CN=CCCCCC(=O)O + O: -5.2 | -3.1 | 2.3
- O=CCCCCC(=O)O + [H][H] → O=C(O)CCCCCO: -16.3 | -7.1 | 5.2
- O=CCCCCC(=O)O + C#N → N#CC(O)CCCCC(=O)O: -12.7 | -2.4 | 1.8
- O=CCCCCC(=O)O + ClCl → O=CCCC(Cl)CC(=O)O + Cl: -30.7 | -30.9 | 22.6
- O=CCCCCCl + CN → CN=CCCCCCl + O: -4.7 | -3.2 | 2.4
- O=CCCCCCl + [H][H] → OCCCCCCl: -16.1 | -7.8 | 5.7
- O=CCCCCCl + O → O=CCCCCO + Cl: 6.8 | 7.3 | -5.3
- O=CCCCCCl + O → OC(O)CCCCCl: -6.6 | 4.4 | -3.3
- O=CCCCS + ClCl → O=CC(Cl)CCS + Cl: -28.3 | -27.9 | 20.5
- O=CCCCS + CO → COC(O)CCCS: -11.2 | 2.0 | -1.5
- O=CCCCS + NO → ON=CCCCS + O: -11.6 | -10.4 | 7.6
- O=CCCCS + C#N → N#CC(O)CCCS: -12.2 | -0.6 | 0.4
- O=CCCC[SiH3] + CN → CN=CCCC[SiH3] + O: -4.3 | -3.3 | 2.4
- O=CCCC[SiH3] + C → CC=O + CCC[SiH3]: 2.6 | 0.5 | -0.3
- O=CCCC[SiH3] + ClCl → O=CCCC([SiH3])Cl + Cl: -29.1 | -28.2 | 20.7
- O=CCCC[SiH3] + C#N → N#CC(O)CCC[SiH3]: -12.9 | -2.2 | 1.6
- O=CCCCc1ccc(Cl)cc1 + OO → O=C(O)CCCc1ccc(Cl)cc1 + O: -88.8 | -87.3 | 64.0
- O=CCCCc1ccc(Cl)cc1 + O[N+](=O)[O-] → O=CCCCc1ccc(Cl)cc1[N+](=O)[O-] + O: -26.8 | -25.3 | 18.5
- O=CCCCc1ccc(Cl)cc1 + ClCl → O=CCCCc1ccc(Cl)c(Cl)c1 + Cl: -27.2 | -26.7 | 19.6
- O=CCCCc1ccc(Cl)cc1 + C → CCC=O + CCc1ccc(Cl)cc1: 3.2 | 0.3 | -0.2
- C#CC(CCBr)CC1CC1 + [H][H] → C#CC(CCBr)CCCC: -35.3 | -27.5 | 20.2
- C#CC(CCBr)CC1CC1 + [H][H] → C=CC(CCBr)CC1CC1: -39.6 | -30.7 | 22.5
- C#CC(CCBr)CC1CC1 + ClCl → C#CC(CCBr)CC1(Cl)CC1 + Cl: -29.6 | -28.3 | 20.8
- C#CC(CCBr)CC1CC1 + N → C#CC(CCN)CC1CC1 + Br: 6.7 | 7.1 | -5.2